Reaction enthalpies from bond strengths, calculated (gas phase, 298.15 K, bond dissociation enthalpies in kJ/mol, from a machine-learned potential, ±2 kJ/mol)

CSCC(O)CC#N + Cl -> N#CCC(O)Cl + CSC
Broken: C-C in CSCC(O)CC#N 343.9, Cl-H in Cl 431.1
Formed: C-Cl in N#CCC(O)Cl 345.3, C-H in CSC 391.1
ΔH = 775.0 - 736.4 = 38.6 kJ/mol

CSCC(O)CC(C)(C)C + BrBr -> CSCC(O)CBr + CC(C)(C)Br
Broken: C-C in CSCC(O)CC(C)(C)C 360.4, Br-Br in BrBr 192.5
Formed: C-Br in CSCC(O)CBr 299.8, C-Br in CC(C)(C)Br 297.3
ΔH = 552.9 - 597.1 = -44.2 kJ/mol